## Computed enthalpies of isomers (isolated molecules, 298.15 K)

### C3H5N3O2S2 (±0.5 kcal/mol)

isomer: ΔH relative to the lowest isomer listed (kcal/mol)
Cc1nsnc1S(N)(=O)=O: 0.0
NS(=O)(=O)c1cn[nH]c1S: 10.0
CS(=O)(=O)c1nc(S)n[nH]1: 14.3
Cc1nnc(S(N)(=O)=O)s1: 14.5

### C6H5N3O (±0.5 kcal/mol)

N#Cc1cnc(CO)nc1: 0.0
N#Cc1cnc(CO)cn1: 6.7

### C9H8F3N3 (±0.7 kcal/mol)

NCc1nc2ccc(C(F)(F)F)cc2[nH]1: 0.0
NCc1ccc2nc(C(F)(F)F)[nH]c2c1: 8.8
C[C@H](N=[N+]=[N-])c1ccc(C(F)(F)F)cc1: 49.6

### C3H10N2OSSi (±0.4 kcal/mol)

COCNC(=S)N[SiH3]: 0.0
N[C@H]([SiH3])C(=O)NCS: 5.0
N[C@H](S)C(=O)NC[SiH3]: 6.1

### C6H14FNSi (±0.4 kcal/mol)

C/N=C(\F)C[Si](C)(C)C: 0.0
C[Si](C)(C)CC(=N)CF: 3.8
C[Si](C)(C)C(=N)CCF: 10.4
C[Si](C)(C)[C@H]1N[C@@H]1CF: 25.6

### C11H12ClNO2 (±0.7 kcal/mol)

Nc1ccc([C@H]2COC(=O)[C@H]2CCl)cc1: 0.0
C=C[C@H](CCl)OC(=O)Cc1ccncc1: 23.1
CC(=O)C/C(Cc1ccc(Cl)cc1)=N/O: 43.1
O=[N+]([O-])c1ccc([C@H]2CC[C@@H](Cl)C2)cc1: 66.4

### C11H18O (±0.2 kcal/mol)

C=C[C@H](O/C=C/C(C)C)C(=C)C: 0.0
C=C[C@H](O/C=C\C(C)C)C(=C)C: 0.4

### C12H12O3 (±0.2 kcal/mol)

O=C1OC[C@H]([C@@H]2CO2)[C@H]1c1ccccc1: 0.0
O=C1OC[C@H]([C@H]2CO2)[C@H]1c1ccccc1: 0.3
O=C1OC[C@H]([C@H]2CO2)[C@@H]1c1ccccc1: 0.7
O=C1OC[C@H]([C@@H]2CO2)[C@@H]1c1ccccc1: 0.7